**Vibrations (computed, isolated molecules, harmonic)**

**CP(C)N(O)[C@H]1CCC[C@H]1C(C)(C)C, C11H24NOP**

Vibrational wavenumbers, cm⁻¹: 40, 57, 74, 80, 124, 144, 181, 193, 200, 229, 239, 244, 253, 257, 268, 294, 303, 306, 337, 363, 370, 379, 427, 450, 501, 558, 584, 666, 690, 720, 755, 767, 804, 830, 855, 871, 890, 909, 920, 943, 951, 953, 958, 969, 991, 1009, 1024, 1042, 1059, 1076, 1105, 1153, 1191, 1228, 1239, 1247, 1260, 1291, 1298, 1304, 1305, 1320, 1335, 1338, 1348, 1355, 1382, 1392, 1398, 1400, 1424, 1460, 1469, 1475, 1482, 1486, 1487, 1494, 1497, 1501, 1511, 1517, 1519, 1539, 2977, 3020, 3022, 3028, 3032, 3032, 3051, 3060, 3069, 3078, 3090, 3092, 3098, 3099, 3106, 3108, 3113, 3117, 3119, 3123, 3128, 3130, 3135, 3778
Zero-point energy: 9.265 eV
Entropy at 298.15 K (vibrations below 60 cm^-1 counted as 60): 544.9 J/(mol K)
Rotational constants (GHz): 0.907, 0.456, 0.367

**CP(C)N(O)[C@H]1CCC[C@@H]1C(C)(C)C, C11H24NOP**

Vibrational wavenumbers, cm⁻¹: 45, 50, 73, 100, 135, 170, 179, 191, 213, 220, 228, 240, 252, 262, 278, 288, 295, 302, 335, 346, 373, 391, 434, 469, 484, 536, 544, 626, 687, 720, 729, 773, 832, 843, 866, 875, 900, 911, 929, 942, 950, 950, 960, 964, 979, 993, 1034, 1039, 1064, 1101, 1126, 1132, 1160, 1203, 1237, 1257, 1266, 1290, 1296, 1306, 1319, 1321, 1325, 1332, 1343, 1351, 1366, 1399, 1402, 1406, 1431, 1459, 1470, 1474, 1484, 1486, 1487, 1489, 1494, 1498, 1512, 1513, 1519, 1522, 3023, 3025, 3029, 3033, 3035, 3035, 3040, 3050, 3054, 3059, 3094, 3097, 3097, 3101, 3102, 3106, 3109, 3112, 3114, 3121, 3122, 3133, 3139, 3814
Zero-point energy: 9.263 eV
Entropy at 298.15 K (vibrations below 60 cm^-1 counted as 60): 543.0 J/(mol K)
Rotational constants (GHz): 0.971, 0.400, 0.338